Calculated positions (Å), relaxed molecules. Atoms in the order of the SMILES, hydrogens last

atom x y z
N1 -0.491 -2.933 0.473
C2 -0.504 -1.769 1.153
O3 0.221 -1.515 2.094
C4 -1.531 -0.738 0.704
C5 -2.240 -0.933 -0.628
O6 -2.576 -1.970 -1.154
N7 -2.485 0.323 -1.131
C8 -1.898 1.358 -0.405
O9 -2.060 2.526 -0.625
C10 -1.004 0.708 0.649
C11 0.439 0.832 0.211
C12 1.334 1.570 0.980
C13 2.662 1.704 0.597
C14 3.078 1.087 -0.567
F15 4.361 1.208 -0.945
C16 2.218 0.347 -1.358
C17 0.893 0.226 -0.960
H18 -1.189 -3.119 -0.229
H19 0.113 -3.662 0.808
H20 -2.329 -0.788 1.452
H21 -3.040 0.482 -1.957
H22 -1.137 1.227 1.594
H23 0.995 2.035 1.894
H24 3.368 2.267 1.188
H25 2.584 -0.119 -2.261
H26 0.220 -0.354 -1.579

Bonds of each atom but hydrogen, with their lengths:
N1: C2 1.348, H18 1.007, H19 1.004
C2: N1 1.348, O3 1.215, C4 1.523
O3: C2 1.215
C4: C2 1.523, C5 1.521, C10 1.540, H20 1.095
C5: C4 1.521, O6 1.210, N7 1.375
O6: C5 1.210
N7: C5 1.375, C8 1.394, H21 1.008
C8: N7 1.394, O9 1.200, C10 1.527
O9: C8 1.200
C10: C4 1.540, C8 1.527, C11 1.513, H22 1.086
C11: C10 1.513, C12 1.392, C17 1.394
C12: C11 1.392, C13 1.389, H23 1.080
C13: C12 1.389, C14 1.382, H24 1.079
C14: C13 1.382, F15 1.343, C16 1.383
F15: C14 1.343
C16: C14 1.383, C17 1.389, H25 1.080
C17: C11 1.394, C16 1.389, H26 1.083

Double bonds: C2=O3, C5=O6, C8=O9
Aromatic bonds: C11:C12, C11:C17, C12:C13, C13:C14, C14:C16, C16:C17

SMILES: NC(=O)[C@@H]1C(=O)NC(=O)[C@@H]1c1ccc(F)cc1

---

atom x y z
O1 -2.551 -1.322 -1.179
N2 -1.657 -0.846 -2.132
C3 -0.994 0.154 -1.703
C4 -1.107 0.816 -0.360
C5 -0.086 0.303 0.631
C6 -0.062 -1.044 0.992
C7 0.869 -1.517 1.907
C8 1.781 -0.631 2.466
Cl9 2.942 -1.216 3.610
C10 1.777 0.712 2.122
C11 0.841 1.170 1.201
C12 -0.016 0.740 -2.690
F13 0.091 0.044 -3.810
F14 -0.390 1.987 -3.014
F15 1.200 0.832 -2.139
H16 -2.995 -2.030 -1.652
H17 -0.976 1.889 -0.494
H18 -2.115 0.643 0.013
H19 -0.777 -1.727 0.555
H20 0.889 -2.559 2.189
H21 2.496 1.385 2.564
H22 0.840 2.215 0.923

Bonds of each atom but hydrogen, with their lengths:
O1: N2 1.391, H16 0.960
N2: O1 1.391, C3 1.274
C3: N2 1.274, C4 1.502, C12 1.508
C4: C3 1.502, C5 1.513, H17 1.089, H18 1.089
C5: C4 1.513, C6 1.395, C11 1.391
C6: C5 1.395, C7 1.388, H19 1.081
C7: C6 1.388, C8 1.389, H20 1.080
C8: C7 1.389, Cl9 1.732, C10 1.386
Cl9: C8 1.732
C10: C8 1.386, C11 1.391, H21 1.079
C11: C5 1.391, C10 1.391, H22 1.081
C12: C3 1.508, F13 1.323, F14 1.342, F15 1.338
F13: C12 1.323
F14: C12 1.342
F15: C12 1.338

Double bond: N2=C3
Aromatic bonds: C5:C6, C5:C11, C6:C7, C7:C8, C8:C10, C10:C11

SMILES: O/N=C(\Cc1ccc(Cl)cc1)C(F)(F)F